Heats of reaction (computed, gas phase, 298.15 K, ±3 kJ/mol)

| reaction | ΔH (kJ/mol) |
| --- | --- |
| CN(C)COc1cccc(O)c1 + chlorine (ClCl) ⇌ CN(C)COc1cc(O)cc(Cl)c1 + hydrogen chloride (Cl) | -123 |
| C=CNC(=O)NC + 1,3-butadiene (C=CC=C) ⇌ CNC(=O)NC1CC=CCC1 | -157 |
| COc1cccc(C=Cc2ccncc2)c1 + nitric acid (O[N+](=O)[O-]) ⇌ COc1ccc([N+](=O)[O-])c(C=Cc2ccncc2)c1 + water (O) | -116 |
| C=CC(F)NC=CC(F)(F)F + methane (C) ⇌ propene (C=CC) + FCNC=CC(F)(F)F | 23 |
| COc1ccc(S(C)(=O)=O)n1[Si](C)(CCCO)CP(C)C + chlorine (ClCl) ⇌ COc1cc(Cl)c(S(C)(=O)=O)n1[Si](C)(CCCO)CP(C)C + hydrogen chloride (Cl) | -104 |
| CC(C)(C)c1c[nH]c2cc(O)ccc12 + methane (C) ⇌ ethane (CC) + CC(C)c1c[nH]c2cc(O)ccc12 | 21 |